## Geometry (computed, gas phase, Å, at the energy minimum)

49
C16H29NO2S
C -0.4375 0.1323 1.0015
H 3.1325 0.1561 -0.0576
H 2.9403 -4.1280 -1.2416
C -3.1369 3.8587 -0.1585
H 1.1607 -3.5780 0.5496
O 3.7843 -0.4995 2.2404
H 3.6555 -1.1619 2.9222
H 3.0893 -2.2412 0.6218
O -2.0840 -0.6191 -0.4565
H -1.6889 -1.5483 1.3482
H -0.0811 -1.8237 -1.1817
C -1.1527 -1.1132 0.4887
H -0.7169 2.8308 0.0947
H -0.9210 -3.0719 -0.2901
N 2.4347 -0.1247 1.9008
H 0.0117 -0.0297 1.9786
H -3.1586 3.1404 1.8790
H 0.8502 -2.2695 1.6533
H -2.0907 4.4945 1.5874
S 0.8933 0.7105 -0.0984
H 4.6669 -2.1758 -1.2110
H -0.5266 2.7994 1.8250
H 4.1213 -1.8091 -2.8471
H 2.5613 -3.5962 -2.8782
C 2.2424 -1.7963 0.0866
C -1.6113 1.1305 1.0901
C -2.9226 1.4941 -1.1576
H -3.5749 0.3877 0.5388
C -1.2436 2.6061 1.0241
H 1.8227 -1.3834 -1.9827
H 1.2698 -3.7868 -1.6994
H -3.8738 4.6482 0.0044
H -4.6476 2.3262 -0.1859
H -2.3942 4.2671 -0.8508
H -4.2967 3.0306 -1.7462
C 0.9777 -2.5053 0.5937
C -2.4394 3.5516 1.1630
H 4.1420 -0.5470 -1.6298
H 2.4241 0.8785 2.0606
H -1.9892 1.8322 -1.6143
C 3.9407 -1.6039 -1.7921
C 2.2878 -0.3117 0.4541
H -3.4158 0.8552 -1.8918
C -3.8306 2.6767 -0.8253
C -0.3082 -2.1769 -0.1768
C -2.6247 0.6069 0.0355
C 2.5163 -2.0102 -1.4143
H -2.0590 0.9609 2.0737
C 2.3010 -3.4637 -1.8282

Structure: CC(C)[C@@H]1CC[C@@H]2O[C@@H]3CCCCC[C@@H]3[C@@H]2S[C@H]1NO

49
C16H29NO2S
H 0.3648 -4.4494 -0.5931
H -1.4898 -3.0731 0.1733
C 1.7994 -1.5481 0.6519
H -3.1852 4.8108 0.9458
C 0.2951 0.8579 -1.0519
H -0.1637 3.2484 2.7015
H 0.9322 3.7351 1.4286
H -1.0738 1.4876 1.4213
H 2.1760 -2.9527 -0.9054
H 3.1951 0.0769 0.7696
H 1.6387 -3.9077 2.1199
H -2.4900 1.3458 -0.4081
O 0.9346 1.2547 1.1582
H -1.1457 5.2209 1.9498
C -2.6301 3.4805 -0.6238
C -0.0866 3.3934 1.6227
H -0.7430 -2.2102 -3.0222
C 1.4930 0.9174 -0.1047
C -0.7605 -3.4402 0.8925
C 0.4967 -1.8360 -1.4879
H 0.5433 -4.3994 -2.8994
H 2.5555 -2.0492 1.2557
H -0.6515 -2.6933 1.6788
C 1.2954 -2.5481 -0.3919
C -1.9613 2.1447 -0.9354
C 0.5752 -3.7594 0.2281
C 1.4899 -4.4887 1.2093
H -1.1663 -4.3449 1.3477
H 0.5976 0.9577 -2.0957
H -3.6896 3.3931 -0.8721
H -2.0705 1.9337 -2.0015
H -2.2209 4.2494 -1.2867
H 0.9934 -1.2632 1.3284
H -0.6834 4.9832 0.2879
H 1.1971 -1.2567 -2.0996
H 2.1102 1.7570 -0.4637
H 2.9331 -0.4721 -0.8667
C -2.4926 3.9774 0.8169
C -0.4872 2.0847 -0.5594
C -1.0819 4.4664 1.1649
H 0.0256 2.9617 -0.9708
H 2.4694 -4.6875 0.7714
C 2.4241 -0.2710 0.0801
H 1.0486 -5.4425 1.4984
S -0.7256 -0.6340 -0.8860
C -0.2501 2.0364 0.9552
H -2.8156 3.2027 1.5182
N -0.2475 -2.7672 -2.3339
O 0.7286 -3.4829 -3.1157

Structure: CC(C)[C@@H]1CC[C@@H]2O[C@H]3CCCCC[C@@H]3[C@@H]2S[C@@H]1NO

49
C16H29NO2S
S -0.8621 -0.8252 -1.2592
H -1.4803 2.7706 4.2871
H 3.5358 -3.0220 -2.9550
H 2.6343 -1.7874 0.7568
H -2.9803 3.7977 2.6426
H -0.3356 2.3237 3.0503
C 1.9897 -3.1838 -1.4390
H 0.3346 0.5899 -3.1476
H -2.8112 2.4529 -0.7323
H 0.4979 -1.7346 -2.8871
H -1.3998 4.5487 2.6786
C 1.7559 -1.3481 0.2794
H -2.7705 0.2157 -0.0158
C 1.7109 0.1421 0.6188
C -2.0307 0.8777 0.4408
H -1.9542 0.5336 3.9327
C -2.6262 2.2846 0.3314
N 1.1407 0.2441 -2.6335
H 1.9121 -3.1545 -3.6160
H 2.2225 0.7263 -0.1484
C -0.6925 0.7194 -0.3118
C 1.8564 -1.6657 -1.2101
C -1.4001 2.4812 3.2376
C -2.1354 1.1550 3.0542
H -0.0485 -3.7223 -1.9833
H -3.6104 2.2850 0.8090
H 2.7107 -3.5340 -0.6937
H -3.2163 1.3224 3.0112
C -1.9267 3.6357 2.3929
C -1.8167 3.4570 0.8831
C 0.3292 0.7333 0.8194
C 2.5666 -3.5008 -2.8150
H 2.7846 -1.2155 -1.5784
H -0.5160 1.5406 -1.0041
H 0.2437 -3.7354 -0.2471
H 0.4721 1.7919 1.0786
C 0.6912 -3.9550 -1.2150
H 0.8866 -1.8385 0.7188
O 2.0935 -0.0391 -3.6790
H 2.6955 -4.5766 -2.9363
H 2.2422 0.3121 1.5568
H 0.8834 -5.0269 -1.2652
C -1.7150 0.3187 1.8520
H -0.7682 3.3688 0.5883
H 2.8451 0.5051 -3.4360
C 0.7425 -1.0498 -2.0691
H -2.1927 -0.6587 1.9495
H -2.1826 4.3698 0.4084
O -0.3057 0.0702 1.8995

Structure: CC(C)[C@@H]1CC[C@@H]2O[C@H]3CCCCC[C@H]3[C@@H]2S[C@H]1NO

35
C12H18ClF3S
F -0.9861 0.5204 -2.4883
S -1.5831 -2.7583 1.8338
C 1.4326 0.7284 -0.6724
C 1.7225 1.7592 -1.7658
H 2.4872 1.3822 -2.4449
C -0.9734 -1.7941 -0.6054
Cl -0.4964 -4.4789 -0.3550
C 0.4558 0.8602 1.7453
C 2.7489 0.4655 0.0592
F -1.4199 2.4967 -1.7426
C 0.1959 -0.6138 2.0372
H 2.6764 -0.3133 0.8153
H -1.2528 -1.7588 -1.6560
H -2.5012 -3.3160 -0.3181
H 0.8507 2.0181 -2.3563
H 0.3083 2.3143 0.2088
H -1.9272 -0.4531 2.3359
H -2.6473 -0.6970 0.1015
H 0.3680 -0.8323 3.0916
H 1.4465 1.1463 2.0920
C -1.2363 -0.9769 1.6725
H 2.1048 2.6755 -1.3112
H 3.1109 1.3748 0.5427
H 0.1124 -1.8143 -0.5433
H -1.7983 1.4251 0.5174
H 1.1305 -0.1997 -1.1575
H -0.2555 1.4604 2.3219
H 0.8824 -1.2474 1.4740
C -1.1544 0.8055 -0.1165
C -1.5093 -3.0619 0.0424
C -1.6065 1.1912 -1.5076
C 0.2893 1.2215 0.2609
C -1.5613 -0.6447 0.2122
F -2.9201 0.9579 -1.6627
H 3.5061 0.1573 -0.6611

Structure: CC(C)[C@@H]1CC[C@@H]2S[C@H](Cl)C[C@@H]2[C@@H]1C(F)(F)F